Calculated reaction thermochemistry (isolated molecules, 298.15 K, ±0.6 kcal/mol)

reaction: ΔH (kcal/mol), ΔG (kcal/mol)
Cc1cc(O)c([N+](=O)[O-])cc1S + water (O) = Cc1cc(O)ccc1S + nitric acid (O[N+](=O)[O-]): 33.7, 31.5
Cc1c(S)ccc(O)c1[N+](=O)[O-] + water (O) = Cc1cc(O)ccc1S + nitric acid (O[N+](=O)[O-]): 28.7, 26.3
Cc1cc(O)cc(Cl)c1S + hydrogen chloride (Cl) = Cc1cc(O)ccc1S + chlorine (ClCl): 29.3, 28.5
Cc1cc(O)c(Cl)cc1S + hydrogen chloride (Cl) = Cc1cc(O)ccc1S + chlorine (ClCl): 30.5, 29.8
Nc1ccc(S)c([N+](=O)[O-])c1N + water (O) = Nc1ccc(S)cc1N + nitric acid (O[N+](=O)[O-]): 27.7, 25.2
Nc1cc(S)cc(Cl)c1N + hydrogen chloride (Cl) = Nc1ccc(S)cc1N + chlorine (ClCl): 30.3, 29.7
Nc1ccc(S)c(Cl)c1N + hydrogen chloride (Cl) = Nc1ccc(S)cc1N + chlorine (ClCl): 30.0, 29.1
Nc1cc(S)cc([N+](=O)[O-])c1N + water (O) = Nc1ccc(S)cc1N + nitric acid (O[N+](=O)[O-]): 31.2, 29.3
C#Cc1ccoc1[N+](=O)[O-] + water (O) = C#Cc1ccoc1 + nitric acid (O[N+](=O)[O-]): 22.8, 21.6
acetylene (C#C) + Cc1ccoc1 = C#Cc1ccoc1 + methane (C): -7.7, -7.5
C#Cc1ccoc1Cl + hydrogen chloride (Cl) = C#Cc1ccoc1 + chlorine (ClCl): 26.3, 25.9
C#Cc1cocc1[N+](=O)[O-] + water (O) = C#Cc1ccoc1 + nitric acid (O[N+](=O)[O-]): 24.0, 22.8
C#Cc1c(Br)coc1Cl + hydrogen chloride (Cl) = C#Cc1cocc1Br + chlorine (ClCl): 26.1, 25.6
acetylene (C#C) + Cc1cocc1Br = C#Cc1cocc1Br + methane (C): -6.0, -5.8
C#Cc1coc([N+](=O)[O-])c1Br + water (O) = C#Cc1cocc1Br + nitric acid (O[N+](=O)[O-]): 21.5, 20.2
C#Cc1coc(Cl)c1Br + hydrogen chloride (Cl) = C#Cc1cocc1Br + chlorine (ClCl): 25.7, 25.3
acetylene (C#C) + Cc1cocc1C#N = C#Cc1cocc1C#N + methane (C): -5.3, -5.0
C#Cc1cocc1C(N)=O = C#Cc1cocc1C#N + water (O): 20.9, 9.6
C#Cc1c(C#N)coc1[N+](=O)[O-] + water (O) = C#Cc1cocc1C#N + nitric acid (O[N+](=O)[O-]): 20.2, 18.9
C#Cc1c(C#N)coc1Cl + hydrogen chloride (Cl) = C#Cc1cocc1C#N + chlorine (ClCl): 25.4, 25.0
C#Cc1cocc1C1CC=CCC1 = C#Cc1cocc1C=C + 1,3-butadiene (C=CC=C): 38.0, 23.0
C#Cc1cocc1CCO = C#Cc1cocc1C=C + water (O): 8.0, -3.0
C#Cc1cocc1C(Br)CBr = C#Cc1cocc1C=C + bromine (BrBr): 26.2, 14.7
C#Cc1cocc1CCBr = C#Cc1cocc1C=C + hydrogen bromide (Br): 15.4, 5.1
C#Cc1c(CN)coc1[N+](=O)[O-] + water (O) = C#Cc1cocc1CN + nitric acid (O[N+](=O)[O-]): 23.1, 21.9
C=Cc1cocc1CN = C#Cc1cocc1CN + hydrogen ([H][H]): 40.1, 30.7
C#Cc1c(CN)coc1Cl + hydrogen chloride (Cl) = C#Cc1cocc1CN + chlorine (ClCl): 26.6, 26.1
acetylene (C#C) + Cc1cocc1CN = C#Cc1cocc1CN + methane (C): -8.5, -8.3
C#Cc1coc(Cl)c1CO + hydrogen chloride (Cl) = C#Cc1cocc1CO + chlorine (ClCl): 27.2, 26.5
C#Cc1cocc1C=O + hydrogen ([H][H]) = C#Cc1cocc1CO: -15.4, -7.2
C#Cc1cocc1C(O)Cl + hydrogen chloride (Cl) = C#Cc1cocc1CO + chlorine (ClCl): 33.1, 31.7
C=Cc1cocc1CO = C#Cc1cocc1CO + hydrogen ([H][H]): 41.9, 32.2
C#Cc1c(F)coc1Cl + hydrogen chloride (Cl) = C#Cc1cocc1F + chlorine (ClCl): 26.1, 25.7
C#Cc1c(F)coc1[N+](=O)[O-] + water (O) = C#Cc1cocc1F + nitric acid (O[N+](=O)[O-]): 22.0, 20.7
C#Cc1coc(Cl)c1F + hydrogen chloride (Cl) = C#Cc1cocc1F + chlorine (ClCl): 24.8, 24.5
C=Cc1cocc1F = C#Cc1cocc1F + hydrogen ([H][H]): 42.5, 33.6
Cc1cocc1C1CC=CCC1 = C=Cc1cocc1C + 1,3-butadiene (C=CC=C): 37.2, 22.9
CCc1cocc1C = C=Cc1cocc1C + hydrogen ([H][H]): 27.9, 19.9
Cc1cocc1CCCl = C=Cc1cocc1C + hydrogen chloride (Cl): 12.7, 2.9
ethylene (C=C) + Cc1cocc1C = C=Cc1cocc1C + methane (C): -6.8, -5.7
N#Cc1cocc1CCCl = C=Cc1cocc1C#N + hydrogen chloride (Cl): 12.9, 2.4
C=Cc1coc(Cl)c1C#N + hydrogen chloride (Cl) = C=Cc1cocc1C#N + chlorine (ClCl): 25.6, 25.2
C=Cc1cocc1C(N)=O = C=Cc1cocc1C#N + water (O): 16.6, 5.3
hydrogen cyanide (C#N) + C=Cc1cocc1C = C=Cc1cocc1C#N + methane (C): -8.7, -8.4